Calculated electron affinities of radicals (gas phase, 298.15 K, ±0.02 eV):

{"radical": "CN([NH])c1ccn[nH]1", "anion": "CN([NH-])c1ccn[nH]1", "electron_affinity_ev": 0.925}
{"radical": "CN(N)C1=CC=N[N]1", "anion": "CN(N)c1ccn[n-]1", "electron_affinity_ev": 2.271}
{"radical": "CN([O])c1ccncn1", "anion": "CN([O-])c1ccncn1", "electron_affinity_ev": 1.767}